Calculated forces (±0.9 kJ/mol/Å), one bond to hydrogen stretched or pressed. Atoms in the order of the SMILES, hydrogens last

| molecule | bond | relaxed length (Å) | length (Å) | force on H, away from its neighbour (kJ/mol/Å) | energy above the relaxed shape (kJ/mol) |
| --- | --- | --- | --- | --- | --- |
| CC/C=C\OCF | C6–H16 | 1.085 | 1.411 | -442.8 | 97.7 |
| CP(C)[C@H](CO)Cc1ccc(F)cc1 | C5–H23 | 1.095 | 1.424 | -404.7 | 91.0 |